Effects of one substituent, calculated (isolated molecules, 298.15 K, machine-learned potential, ±2 kJ/mol):

Bond dissociation enthalpy:

substituent: molecule | product | bond dissociation enthalpy (kJ/mol)
benzyl: O=[N+]([O-])c1nc(Cc2ccccc2)c[nH]1 | O=[N+]([O-])C1=NC(Cc2ccccc2)=C[N]1 + [H] | 411
mercapto: O=[N+]([O-])c1nc(S)c[nH]1 | O=[N+]([O-])C1=NC(S)=C[N]1 + [H] | 384
acetoxy: CC(=O)Oc1c[nH]c([N+](=O)[O-])n1 | CC(=O)OC1=C[N]C([N+](=O)[O-])=N1 + [H] | 403
isopropyl: CC(C)c1c[nH]c([N+](=O)[O-])n1 | CC(C)C1=C[N]C([N+](=O)[O-])=N1 + [H] | 412
acetyl: CC(=O)c1c[nH]c([N+](=O)[O-])n1 | CC(=O)C1=C[N]C([N+](=O)[O-])=N1 + [H] | 430
carbamoyl: NC(=O)c1c[nH]c([N+](=O)[O-])n1 | NC(=O)C1=C[N]C([N+](=O)[O-])=N1 + [H] | 429
acetamido: CC(=O)Nc1c[nH]c([N+](=O)[O-])n1 | CC(=O)NC1=C[N]C([N+](=O)[O-])=N1 + [H] | 387
nitro: O=[N+]([O-])c1c[nH]c([N+](=O)[O-])n1 | O=[N+]([O-])C1=C[N]C([N+](=O)[O-])=N1 + [H] | 442

ethynyl: C#CCC#CCC#C | C#C[CH]C#CCC#C + [H] | 337
amino: C#CCC#CCN | C#CCC#C[CH]N + [H] | 343
methyl: C#CCC#CCC | C#CCC#C[CH]C + [H] | 371
cyclopropyl: C#CCC#CCC1CC1 | C#CCC#C[CH]C1CC1 + [H] | 361
mercapto: C#CCC#CCS | C#CCC#C[CH]S + [H] | 350
acetyl: C#CCC#CCC(C)=O | C#CCC#C[CH]C(C)=O + [H] | 349
aminomethyl: C#CCC#CCCN | C#CCC#C[CH]CN + [H] | 375
acetamido: C#CCC#CCNC(C)=O | C#CCC#C[CH]NC(C)=O + [H] | 345

Proton affinity:

substituent: molecule | product | proton affinity (kJ/mol)
trifluoromethyl: FC(F)(F)c1ccc(C2CC2)nn1 | FC(F)(F)c1ccc(C2CC2)n[nH+]1 | 896
phenyl: c1ccc(-c2ccc(C3CC3)nn2)cc1 | c1ccc(-c2ccc(C3CC3)n[nH+]2)cc1 | 972
aminomethyl: NCc1ccc(C2CC2)nn1 | NCc1ccc(C2CC2)n[nH+]1 | 986
methoxy: COc1ccc(C2CC2)nn1 | COc1ccc(C2CC2)n[nH+]1 | 943
carboxy: O=C(O)c1ccc(C2CC2)nn1 | O=C(O)c1ccc(C2CC2)n[nH+]1 | 915
cyclopropyl: c1cc(C2CC2)nnc1C1CC1 | c1cc(C2CC2)[nH+]nc1C1CC1 | 966
nitro: O=[N+]([O-])c1ccc(C2CC2)nn1 | O=[N+]([O-])c1ccc(C2CC2)n[nH+]1 | 884
isopropyl: CC(C)c1ccc(C2CC2)nn1 | CC(C)c1ccc(C2CC2)n[nH+]1 | 969